# Computed conformers (isolated molecules, atoms numbered as in the SMILES, hydrogens last, ±0.1 kcal/mol)

## C1CC[C@@]23CCO[C@@H]2SC[C@@H]3CSC1

conformer: shape; relative energy (kcal/mol)
1: differs in other angles; 0.00
2: differs in other angles; 3.42
3: differs in other angles; 4.20
4: differs in other angles; 4.35

## C1CC[C@@]23CCO[C@@H]2SC[C@H]3CSC1

1: differs in other angles; 0.00
2: differs in other angles; 0.66
3: differs in other angles; 1.31
4: differs in other angles; 4.23

## C1CC[C@@]23CCOCC[C@@H]2OCC[C@H]3C1

conformer: shape | relative energy (kcal/mol)
1: C5 on C4 axial; C10 on C4 equatorial; C13 on C14 axial; C3 on C4 axial; C5 on C4 equatorial; C9 on C10 axial; C15 on C14 equatorial | 0.00
2: C5 on C4 axial; C10 on C4 equatorial; C13 on C14 axial; C3 on C4 axial; C5 on C4 equatorial; C9 on C10 axial; C15 on C14 equatorial | 2.16
3: differs in other angles | 2.91
4: differs in other angles | 6.26

## C1CC[C@@]23CCOCN[C@@H]2CCC[C@H]3C1

1: C5 on C4 axial; C10 on C4 equatorial; C13 on C14 axial; C3 on C4 axial; C5 on C4 equatorial; N9 on C10 axial; C15 on C14 equatorial | 0.00
2: differs in other angles | 3.27
3: differs in other angles | 7.03
4: differs in other angles | 7.49

## C1CC[C@@]23CCOCN[C@H]2CCC[C@@H]3C1

conformer: shape; relative energy (kcal/mol)
1: differs in other angles; 0.00
2: differs in other angles; 1.71
3: differs in other angles; 3.82

## C1CC[C@@]23CCOCN[C@H]2CCC[C@H]3C1

conformer: shape | relative energy (kcal/mol)
1: C5 on C4 axial; C10 on C4 equatorial; C13 on C14 axial; C3 on C4 axial; C5 on C4 equatorial; N9 on C10 equatorial; C15 on C14 equatorial | 0.00
2: differs in other angles | 7.59